Isomers (computed, gas phase, 298.15 K, from a machine-learned potential, ±0.4 kcal/mol)

C7H10BrFO:

isomer	enthalpy above the lowest of these (kcal/mol)
C=C[C@H](CF)OC/C=C\Br	46.5
O=C[C@H]1CC[C@@H](Br)[C@H](F)C1	0.0

C11H7F3N2O2:

isomer	enthalpy above the lowest of these (kcal/mol)
N#CCC(=O)O/N=C\c1ccc(C(F)(F)F)cc1	1.7
N#CCC(=O)O/N=C/c1ccc(C(F)(F)F)cc1	0.0